Dissociation curves of Clc1ccccc1 (chlorobenzene) and CC(C)C (isobutane), Cl···C (computed, gas phase, molecules kept rigid in the shapes that they have in contact, zero with the same shapes far apart, from a machine-learned potential, ±0.1 kcal/mol)

distance (Å)  energy (kcal/mol)
3.57          -1.7
3.77          -3.0
3.97          -3.3
4.17          -3.1
4.37          -2.8
4.67          -2.2
4.97          -1.6
5.47          -1.0
5.97          -0.6
6.97          -0.2
7.97          -0.1
9.97          0.0